# Calculated bonds broken and formed (isolated molecules, 298.15 K, bond dissociation enthalpies in kJ/mol, from a machine-learned potential, ±2 kJ/mol)

2-(2-furyl)furan, c1coc(-c2ccco2)c1 + chlorine, ClCl → Clc1ccoc1-c1ccco1 + hydrogen chloride, Cl
Broken: C-H in 2-(2-furyl)furan, c1coc(-c2ccco2)c1 505.4, Cl-Cl in chlorine, ClCl 242.0
Formed: C-Cl in Clc1ccoc1-c1ccco1 422.3, H-Cl in hydrogen chloride, Cl 431.1
ΔH = 747.4 - 853.4 = -106.0 kJ/mol